# Bond dissociation enthalpies (calculated, gas phase, 298.15 K, from a machine-learned potential, ±2 kJ/mol)

## CN(c1ccn[nH]1)C1CC(C(C)(C)C)CNCCC1N

bond,radicals formed,bond dissociation enthalpy (kJ/mol)
C-N,[CH3] + CC(C)(C)C1CNCCC(N)C([N]c2ccn[nH]2)C1,277
C-N,C[N]c1ccn[nH]1 + CC(C)(C)C1C[CH]C(N)CCNC1,277
C-C,CN(c1ccn[nH]1)C1C[CH]CNCCC1N + C[C](C)C,340
C-C,C[C](C)C1CNCCC(N)C(N(C)c2ccn[nH]2)C1 + [CH3],361
C-N,CN(c1ccn[nH]1)C1[CH]CCNCC(C(C)(C)C)C1 + [NH2],367
C-H,CN([C]1CC(C(C)(C)C)CNCCC1N)c1ccn[nH]1 + [H],376
N-H,CN(C1=CC=N[N]1)C1CC(C(C)(C)C)CNCCC1N + [H],378
C-H,CN(c1ccn[nH]1)C1CC(C(C)(C)C)CNCC[C]1N + [H],381
C-H,CN(c1ccn[nH]1)C1CC(C(C)(C)C)CN[CH]CC1N + [H],387
C-H,[CH2]N(c1ccn[nH]1)C1CC(C(C)(C)C)CNCCC1N + [H],388
C-H,CN(c1ccn[nH]1)C1C[C](C(C)(C)C)CNCCC1N + [H],389
C-H,CN(c1ccn[nH]1)C1CC(C(C)(C)C)[CH]NCCC1N + [H],390
N-H,CN(c1ccn[nH]1)C1CC(C(C)(C)C)C[N]CCC1N + [H],392
C-H,CN(c1ccn[nH]1)C1[CH]C(C(C)(C)C)CNCCC1N + [H],405
C-H,CN(c1ccn[nH]1)C1CC(C(C)(C)C)CNC[CH]C1N + [H],414
N-H,CN(c1ccn[nH]1)C1CC(C(C)(C)C)CNCCC1[NH] + [H],434
C-H,[CH2]C(C)(C)C1CNCCC(N)C(N(C)c2ccn[nH]2)C1 + [H],434
C-N,C[N]C1CC(C(C)(C)C)CNCCC1N + [c]1ccn[nH]1,436
C-H,CN(c1c[c]n[nH]1)C1CC(C(C)(C)C)CNCCC1N + [H],496
C-H,CN(c1[c]cn[nH]1)C1CC(C(C)(C)C)CNCCC1N + [H],512

## CC(=O)NCCCCC#N

bond,radicals formed,bond dissociation enthalpy (kJ/mol)
C-C,[CH2]CCNC(C)=O + [CH2]C#N,355
C-C,[CH2]NC(C)=O + [CH2]CCC#N,356
C-C,[CH3] + N#CCCCCN[C]=O,370
C-H,CC(=O)NCCC[CH]C#N + [H],388
C-C,[CH2]CNC(C)=O + [CH2]CC#N,388
C-H,CC(=O)N[CH]CCCC#N + [H],396
C-N,CC([NH])=O + [CH2]CCCC#N,406
C-N,C[C]=O + N#CCCCC[NH],406
C-H,[CH2]C(=O)NCCCCC#N + [H],412
C-H,CC(=O)NC[CH]CCC#N + [H],416
C-H,CC(=O)NCC[CH]CC#N + [H],416
N-H,CC(=O)[N]CCCCC#N + [H],448
C-C,[CH2]CCCNC(C)=O + [C]#N,513

## CSC(=O)Cc1ccc(Cl)cc1

bond,radicals formed,bond dissociation enthalpy (kJ/mol)
C-C,CS[C]=O + [CH2]c1ccc(Cl)cc1,293
C-S,C[S] + O=[C]Cc1ccc(Cl)cc1,317
C-S,[CH3] + O=C([S])Cc1ccc(Cl)cc1,327
C-H,CSC(=O)[CH]c1ccc(Cl)cc1 + [H],348
C-H,[CH2]SC(=O)Cc1ccc(Cl)cc1 + [H],401
C-Cl,CSC(=O)Cc1cc[c]cc1 + [Cl],406
C-C,[CH2]C(=O)SC + Clc1cc[c]cc1,411
C-H,CSC(=O)Cc1[c]cc(Cl)cc1 + [H],473
C-H,CSC(=O)Cc1c[c]c(Cl)cc1 + [H],479